Calculated vibrations of C(=N/c1ccccn1)/[C@@H]1CCC[C@@H]2CCC[C@H]21, C15H20N2 (isolated molecules, harmonic)

Harmonic vibrations (cm^-1): 22, 34, 56, 76, 98, 116, 169, 191, 239, 278, 324, 368, 386, 396, 414, 458, 483, 504, 531, 573, 592, 625, 634, 694, 755, 768, 806, 826, 836, 862, 871, 887, 896, 917, 929, 948, 969, 981, 996, 1006, 1007, 1019, 1040, 1063, 1066, 1082, 1102, 1116, 1129, 1139, 1145, 1160, 1163, 1210, 1217, 1236, 1250, 1270, 1272, 1274, 1282, 1297, 1315, 1321, 1323, 1326, 1343, 1347, 1366, 1375, 1379, 1403, 1409, 1426, 1463, 1488, 1491, 1493, 1500, 1501, 1503, 1520, 1611, 1638, 1712, 2966, 2981, 3010, 3013, 3024, 3034, 3037, 3052, 3065, 3069, 3076, 3079, 3088, 3093, 3096, 3114, 3172, 3191, 3211, 3217
Zero-point energy: 855 kJ/mol
Entropy at 298.15 K (vibrations below 60 cm^-1 counted as 60): 507.1 J/(mol K)
Rotational constants (GHz): 0.829, 0.286, 0.256